Calculated proton affinities (gas phase, 298.15 K, machine-learned potential, ±1.8 kJ/mol):

**C=C(C)C(N)(O)CC#N**

| ion formed | atom | proton affinity (kJ/mol) |
| --- | --- | --- |
| C=C(C)C([NH3+])(O)CC#N | N | 877 |
| C=C(C)C(N)(O)CC#[NH+] | N | 815 |

**C=C(C)CC(N)(O)Br**

| ion formed | atom | proton affinity (kJ/mol) |
| --- | --- | --- |
| C=C(C)CC([NH3+])(O)Br | N | 881 |

**C=C(C)CC(N)O**

| ion formed | atom | proton affinity (kJ/mol) |
| --- | --- | --- |
| C=C(C)CC([NH3+])O | N | 910 |

**C=CC(C)(N)O**

| ion formed | atom | proton affinity (kJ/mol) |
| --- | --- | --- |
| C=CC(C)([NH3+])O | N | 910 |

**C=CCC(N)(O)Br**

| ion formed | atom | proton affinity (kJ/mol) |
| --- | --- | --- |
| C=CCC([NH3+])(O)Br | N | 869 |

**C=CCC(N)O**

| ion formed | atom | proton affinity (kJ/mol) |
| --- | --- | --- |
| C=CCC([NH3+])O | N | 906 |

**CC#CCC(N)(O)F**

| ion formed | atom | proton affinity (kJ/mol) |
| --- | --- | --- |
| CC#CCC([NH3+])(O)F | N | 877 |

**CC#CCC(N)O**

| ion formed | atom | proton affinity (kJ/mol) |
| --- | --- | --- |
| CC#CCC([NH3+])O | N | 913 |